Computed reaction energies (isolated molecules, 298.15 K, machine-learned potential, ±0.8 kcal/mol):

reaction	reaction enthalpy (kcal/mol)
CC(=O)OCNC(=O)Cc1ccccc1 + C -> CC(=O)NCOC(C)=O + Cc1ccccc1	3.1
CC(=O)OCNC(=O)Cc1ccccc1 + O[N+](=O)[O-] -> CC(=O)OCNC(=O)Cc1ccc([N+](=O)[O-])cc1 + O	-30.3
CC(=O)OCNC(=O)Cc1ccccc1 + ClCl -> O=C(Cc1ccccc1)NCOC(=O)CCl + Cl	-23.8
CC(=O)OCNC(=O)Cc1ccccc1 + ClCl -> CC(=O)OCNC(=O)Cc1ccccc1Cl + Cl	-30.1
CC(C)(C)CC(=O)NCBr + ClCl -> CC(C)(C)CC(=O)NC(Cl)Br + Cl	-25.1
CC(C)(C)CC(=O)NCBr + ClCl -> CC(C)(C)C(Cl)C(=O)NCBr + Cl	-28.6
CC(C)(C)CC(=O)NCBr + O -> CC(C)(C)CC(=O)O + NCBr	2.4
CC(C)(C)CC(=O)NCBr + Cl -> CC(C)(C)CC(=O)NCCl + Br	2.2